## Vibrations, computed (gas phase, harmonic)

### C/C(=C\C(C)(C)C)c1ccc(Cl)cc1, C13H17Cl

Vibrational wavenumbers, cm⁻¹: 41, 48, 71, 79, 140, 195, 197, 216, 234, 251, 265, 301, 311, 319, 363, 379, 398, 416, 436, 479, 508, 523, 549, 642, 684, 728, 777, 790, 836, 841, 886, 919, 948, 948, 962, 964, 983, 1028, 1032, 1051, 1054, 1062, 1091, 1123, 1129, 1202, 1230, 1247, 1284, 1300, 1308, 1329, 1385, 1400, 1402, 1414, 1430, 1439, 1483, 1488, 1492, 1494, 1504, 1513, 1515, 1525, 1531, 1609, 1642, 1689, 3025, 3031, 3034, 3039, 3095, 3101, 3103, 3105, 3110, 3127, 3129, 3132, 3179, 3193, 3196, 3212, 3213
Zero-point energy: 694.3 kJ/mol
Entropy at 298.15 K (vibrations below 60 cm^-1 counted as 60): 505.9 J/(mol K)
Rotational constants (GHz): 1.691, 0.233, 0.218

### [SiH3]C[P@H]CCl, C2H8ClPSi

Vibrational wavenumbers, cm⁻¹: 39, 98, 137, 142, 197, 310, 516, 557, 623, 688, 716, 758, 786, 797, 901, 945, 962, 967, 968, 1094, 1124, 1173, 1243, 1425, 1445, 2254, 2257, 2258, 2410, 3037, 3082, 3099, 3147
Zero-point energy: 240.2 kJ/mol
Entropy at 298.15 K (vibrations below 60 cm^-1 counted as 60): 375.9 J/(mol K)
Rotational constants (GHz): 4.769, 1.045, 0.907